**Reaction energies (computed, gas phase, 298.15 K, ±0.6 kcal/mol)**

reaction: heat of reaction (kcal/mol)
- CS(=O)C(Cl)PBr + Cl ⇌ CS(=O)CPBr + ClCl: 25.1
- O=S(CCl)CPBr + Cl ⇌ CS(=O)CPBr + ClCl: 24.6
- CC(=O)O + CCPS(C)=O ⇌ CS(=O)PCCC(=O)O + C: -3.0
- CCPS(C)=O + O=C=O ⇌ CS(=O)PCCC(=O)O: 6.0
- CNC(=O)CCPS(C)=O + O ⇌ CS(=O)PCCC(=O)O + CN: 6.5
- CS(=O)PCC(Cl)C(=O)O + Cl ⇌ CS(=O)PCCC(=O)O + ClCl: 25.9